Geometry and vibrations, computed (gas phase, Å, at the energy minimum):

**CN(CCN)C(=O)CBr, C5H11BrN2O**

20
C5H11BrN2O
H -1.12 -1.26 -0.96
H -0.82 -0.24 2.17
H -1.82 2.39 -0.90
H 0.17 -2.38 -0.47
O 1.90 1.08 0.14
H -2.39 0.46 0.45
H 0.30 1.07 1.76
C -0.43 0.38 1.36
H -0.28 2.32 -0.36
Br 2.93 -2.37 -0.55
C -0.49 -1.58 -0.14
H 1.31 -1.17 -2.00
H -1.12 -1.99 0.65
H 2.79 -0.20 -1.74
C 1.39 0.02 -0.17
C 2.02 -0.81 -1.27
H -1.96 1.85 1.45
N 0.27 -0.48 0.42
C -1.57 1.14 0.70
N -1.11 1.77 -0.53

Vibrational wavenumbers, cm⁻¹: 55, 63, 96, 112, 147, 169, 214, 279, 329, 341, 420, 436, 538, 559, 629, 747, 767, 825, 906, 912, 920, 1040, 1058, 1109, 1118, 1141, 1157, 1232, 1249, 1281, 1293, 1353, 1402, 1432, 1450, 1472, 1482, 1490, 1513, 1523, 1540, 1656, 1719, 2995, 3027, 3055, 3060, 3106, 3119, 3139, 3151, 3203, 3501, 3597
Zero-point energy: 443 kJ/mol
Entropy at 298.15 K (vibrations below 60 cm^-1 counted as 60): 435.0 J/(mol K)
Rotational constants (GHz): 2.683, 0.521, 0.485

**C[Si](C)(C)CCc1ccc(N)cc1, C11H19NSi**

32
C11H19NSi
H 1.28 3.87 -2.86
H 1.01 1.53 -3.42
N 0.39 3.91 -2.41
C -1.49 1.36 -0.50
H -2.19 1.32 0.33
H 2.38 -0.42 0.11
C 0.31 1.49 -2.59
H 0.78 -3.60 2.48
C 1.45 -2.82 2.13
Si 0.50 -1.39 1.39
C -0.47 -2.06 -0.08
C -1.10 0.17 -1.11
C -0.99 2.59 -0.90
H 2.13 -3.26 1.40
H 2.05 -2.49 2.98
C -0.69 -0.72 2.67
H 1.19 0.82 0.49
H -0.90 -3.03 0.22
C -1.59 -1.17 -0.64
C -0.07 2.67 -1.95
H -1.21 0.17 2.30
H -0.16 -0.43 3.58
H 0.13 -0.64 -2.68
C 1.70 -0.06 0.88
C -0.19 0.27 -2.18
H 0.24 -2.29 -0.88
H -1.31 3.49 -0.40
H -1.44 -1.46 2.94
H -2.35 -1.01 0.14
H 2.31 0.25 1.74
H 0.38 4.63 -1.70
H -2.09 -1.69 -1.46

Vibrational wavenumbers, cm⁻¹: 40, 46, 57, 118, 123, 148, 158, 165, 175, 203, 212, 230, 245, 264, 301, 311, 398, 414, 425, 478, 537, 583, 642, 652, 665, 675, 677, 700, 704, 734, 753, 763, 813, 830, 845, 849, 860, 876, 882, 934, 954, 970, 1009, 1035, 1084, 1134, 1147, 1189, 1198, 1237, 1284, 1286, 1292, 1298, 1303, 1339, 1354, 1371, 1449, 1457, 1459, 1461, 1468, 1471, 1473, 1477, 1500, 1559, 1633, 1657, 1675, 3006, 3022, 3023, 3024, 3025, 3049, 3070, 3100, 3105, 3106, 3108, 3112, 3114, 3162, 3164, 3178, 3181, 3563, 3665
Zero-point energy: 721 kJ/mol
Entropy at 298.15 K (vibrations below 60 cm^-1 counted as 60): 524.8 J/(mol K)
Rotational constants (GHz): 1.309, 0.384, 0.371

**c1ccc(/N=N/[C@H]2CCCCCN2)cc1, C12H17N3**

32
C12H17N3
H -2.97 2.10 -1.12
N 0.46 -0.14 0.10
C -1.91 -0.42 -0.21
C 2.11 -0.81 1.49
C -3.17 0.34 -2.33
H 4.92 -0.25 4.07
H -0.37 -1.58 -1.18
H -4.22 0.48 -2.61
C 3.39 0.67 2.88
H 2.61 -2.87 1.58
H -0.57 2.22 -2.75
C 2.38 0.48 1.95
C 4.13 -0.41 3.35
H 3.60 1.67 3.24
H -2.82 2.39 -2.83
N -0.47 0.29 -2.06
H -4.01 -0.51 -0.53
N 1.09 -1.12 0.53
H -0.67 2.13 -1.00
H -2.67 -0.10 -3.19
H 4.43 -2.53 3.25
H 1.79 1.31 1.58
C -3.11 -0.63 -1.14
H -3.12 -1.66 -1.50
H -1.94 -1.15 0.60
C 3.86 -1.69 2.89
C -0.56 -0.54 -0.89
C -1.00 1.65 -1.93
H 0.48 0.31 -2.39
H -1.97 0.56 0.26
C 2.85 -1.89 1.96
C -2.55 1.70 -2.04

Vibrational wavenumbers, cm⁻¹: 17, 42, 46, 85, 104, 185, 207, 232, 273, 306, 340, 399, 407, 415, 437, 538, 544, 566, 613, 626, 667, 702, 731, 780, 784, 831, 858, 859, 862, 883, 916, 947, 977, 995, 1008, 1010, 1018, 1035, 1041, 1048, 1074, 1094, 1128, 1145, 1169, 1173, 1206, 1221, 1231, 1243, 1265, 1302, 1309, 1332, 1336, 1343, 1359, 1362, 1383, 1389, 1396, 1422, 1486, 1487, 1491, 1500, 1504, 1509, 1518, 1526, 1564, 1639, 1646, 3002, 3031, 3037, 3039, 3046, 3053, 3070, 3072, 3091, 3095, 3111, 3183, 3192, 3201, 3210, 3218, 3555
Zero-point energy: 731 kJ/mol
Entropy at 298.15 K (vibrations below 60 cm^-1 counted as 60): 482.4 J/(mol K)
Rotational constants (GHz): 1.877, 0.244, 0.231